Conformers of C=C[C@H]1CCC[C@@H]1O (calculated, gas phase, atoms numbered as in the SMILES, hydrogens last, ±0.1 kcal/mol):

| conformer | shape | energy above the lowest (kcal/mol) |
| --- | --- | --- |
| 1 | C1-C2-C3-C4 136°; C6-C7-O8-H20 -172° | 0.00 |
| 2 | C1-C2-C3-C4 1°; C6-C7-O8-H20 58° | 1.43 |
| 3 | C1-C2-C3-C4 126°; C6-C7-O8-H20 -176° | 1.47 |
| 4 | C1-C2-C3-C4 120°; C6-C7-O8-H20 66° | 1.51 |
| 5 | C1-C2-C3-C4 120°; C6-C7-O8-H20 -61° | 1.75 |